# Effects of one substituent, computed (isolated molecules, 298.15 K, from a machine-learned potential, ±0.5 kcal/mol)

## Bond dissociation enthalpy

| substituent | molecule | product | bond dissociation enthalpy (kcal/mol) |
| --- | --- | --- | --- |
| 4-chlorophenyl | Clc1ccc(CCc2ccccc2)cc1 | Clc1ccc([CH]Cc2ccccc2)cc1 + [H] | 88.9 |
| amino | NCCc1ccccc1 | N[CH]Cc1ccccc1 + [H] | 92.0 |
| acetamido | CC(=O)NCCc1ccccc1 | CC(=O)N[CH]Cc1ccccc1 + [H] | 93.5 |
| H | ethylbenzene, CCc1ccccc1 | [CH2]Cc1ccccc1 + [H] | 101.8 |
| trifluoromethyl | FC(F)(F)CCc1ccccc1 | FC(F)(F)[CH]Cc1ccccc1 + [H] | 102.5 |

| substituent | molecule | product | bond dissociation enthalpy (kcal/mol) |
| --- | --- | --- | --- |
| H | CC#CCC(=O)OC | [C]#CC + [CH2]C(=O)OC | 118.3 |
| cyclopropyl | COC(=O)CC#CCC1CC1 | [CH2]C(=O)OC + [C]#CCC1CC1 | 119.0 |
| methoxycarbonyl | COC(=O)CC#CCC(=O)OC | [CH2]C(=O)OC + [C]#CCC(=O)OC | 119.3 |
| fluoro | COC(=O)CC#CCF | [CH2]C(=O)OC + [C]#CCF | 119.5 |
| chloro | COC(=O)CC#CCCl | [CH2]C(=O)OC + [C]#CCCl | 119.5 |

## Proton affinity

| substituent | molecule | product | proton affinity (kcal/mol) |
| --- | --- | --- | --- |
| H | CC(O)(C#N)C(F)(F)F | CC(O)(C#[NH+])C(F)(F)F | 178.6 |
| mercapto | N#CC(O)(CS)C(F)(F)F | [NH+]#CC(O)(CS)C(F)(F)F | 180.4 |
| fluoromethyl | N#CC(O)(CCF)C(F)(F)F | [NH+]#CC(O)(CCF)C(F)(F)F | 181.9 |
| cyclobutyl | N#CC(O)(CC1CCC1)C(F)(F)F | [NH+]#CC(O)(CC1CCC1)C(F)(F)F | 182.5 |
| 4-aminophenyl | N#CC(O)(Cc1ccc(N)cc1)C(F)(F)F | [NH+]#CC(O)(Cc1ccc(N)cc1)C(F)(F)F | 187.5 |